Heats of reaction, computed (isolated molecules, 298.15 K, from a machine-learned potential, ±0.8 kcal/mol):

reaction: type | reaction enthalpy (kcal/mol) | Gibbs energy of reaction (kcal/mol)
- CC(C)(C)CN(C=O)C[N+](=O)[O-] + water (O) -> CC(C)(C)CNC[N+](=O)[O-] + formic acid (O=CO): hydrolysis of the C(=O)-N bond | 3.9 | 2.2
- FNC(=S)Nc1ccco1 + nitric acid (O[N+](=O)[O-]) -> O=[N+]([O-])c1ccoc1NC(=S)NF + water (O): nitration of the aromatic ring with nitric acid | -26.2 | -24.4
- C=CN(C)Cc1ccc(F)cc1 + chlorine (ClCl) -> C=CN(C)Cc1ccc(F)c(Cl)c1 + hydrogen chloride (Cl): chlorination of the aromatic ring | -26.5 | -25.8
- N#CCNS(=O)(=O)C[N+](=O)[O-] + methane (C) -> hydrogen cyanide (C#N) + CCNS(=O)(=O)C[N+](=O)[O-]: exchange of groups with methane | 3.8 | 2.8
- CC(C)CC(=O)c1cccc(C(C)C)c1 + chlorine (ClCl) -> CC(C)CC(=O)c1cccc(C(C)C)c1Cl + hydrogen chloride (Cl): chlorination of the aromatic ring | -24.8 | -23.8